# Conformers (computed, gas phase, atoms numbered as in the SMILES, hydrogens last, machine-learned potential, ±0.4 kJ/mol)

## C[C@@]1(OC(F)(F)F)C[C@H](S(N)(=O)=O)CN[C@@H]1[N+](=O)[O-]

{"conformer": "1", "shape": "C1-C2-O3-C4 -36°; C2-O3-C4-F5 -46°; C8-C9-S10-N11 -60°; C9-S10-N11-H26 115°; N15-C16-N17-O18 -53°; C1 on C2 axial; O3 on C2 equatorial; S10 on C9 equatorial; N17 on C16 axial", "relative_energy_kj_per_mol": 0.0}
{"conformer": "2", "shape": "C1-C2-O3-C4 82°; C2-O3-C4-F5 -166°; C8-C9-S10-N11 -59°; C9-S10-N11-H26 113°; N15-C16-N17-O18 112°; C1 on C2 axial; O3 on C2 equatorial; S10 on C9 equatorial; N17 on C16 axial", "relative_energy_kj_per_mol": 1.3}
{"conformer": "3", "shape": "C1-C2-O3-C4 83°; C2-O3-C4-F5 75°; C8-C9-S10-N11 63°; C9-S10-N11-H26 -119°; N15-C16-N17-O18 113°; C1 on C2 axial; O3 on C2 equatorial; S10 on C9 equatorial; N17 on C16 axial", "relative_energy_kj_per_mol": 4.7}
{"conformer": "4", "shape": "C1-C2-O3-C4 83°; C2-O3-C4-F5 75°; C8-C9-S10-N11 177°; C9-S10-N11-H26 121°; N15-C16-N17-O18 -65°; C1 on C2 axial; O3 on C2 equatorial; S10 on C9 equatorial; N17 on C16 axial", "relative_energy_kj_per_mol": 6.4}

## C[C@@]1(OC(F)(F)F)C[C@H](S(N)(=O)=O)CN[C@H]1[N+](=O)[O-]

{"conformer": "1", "shape": "C1-C2-O3-C4 80°; C2-O3-C4-F5 76°; C8-C9-S10-N11 62°; C9-S10-N11-H26 -118°; N15-C16-N17-O18 -137°; C1 on C2 axial; O3 on C2 equatorial; S10 on C9 equatorial; N17 on C16 equatorial", "relative_energy_kj_per_mol": 0.0}
{"conformer": "2", "shape": "C1-C2-O3-C4 35°; C2-O3-C4-F5 49°; C8-C9-S10-N11 -60°; C9-S10-N11-H26 115°; N15-C16-N17-O18 137°; C1 on C2 axial; O3 on C2 equatorial; S10 on C9 equatorial; N17 on C16 equatorial", "relative_energy_kj_per_mol": 2.5}
{"conformer": "3", "shape": "C1-C2-O3-C4 35°; C2-O3-C4-F5 169°; C8-C9-S10-N11 176°; C9-S10-N11-H26 -113°; N15-C16-N17-O18 136°; C1 on C2 axial; O3 on C2 equatorial; S10 on C9 equatorial; N17 on C16 equatorial", "relative_energy_kj_per_mol": 3.1}
{"conformer": "4", "shape": "C1-C2-O3-C4 40°; C2-O3-C4-F5 -74°; C8-C9-S10-N11 64°; C9-S10-N11-H26 113°; N15-C16-N17-O18 -153°; C1 on C2 axial; O3 on C2 equatorial; S10 on C9 equatorial; N17 on C16 equatorial", "relative_energy_kj_per_mol": 4.2}
{"conformer": "5", "shape": "C1-C2-O3-C4 40°; C2-O3-C4-F5 47°; C8-C9-S10-N11 -60°; C9-S10-N11-H26 115°; N15-C16-N17-O18 25°; C1 on C2 axial; O3 on C2 equatorial; S10 on C9 equatorial; N17 on C16 equatorial", "relative_energy_kj_per_mol": 5.0}

## C[C@@]1(OC(F)(F)F)C[C@@H]2C[C@@H]21

{"conformer": "1", "shape": "C1-C2-O3-C4 -58°; C2-O3-C4-F5 -162°", "relative_energy_kj_per_mol": 0.0}
{"conformer": "2", "shape": "C1-C2-O3-C4 54°; C2-O3-C4-F5 160°", "relative_energy_kj_per_mol": 0.6}
{"conformer": "3", "shape": "C1-C2-O3-C4 94°; C2-O3-C4-F5 -159°", "relative_energy_kj_per_mol": 2.5}
{"conformer": "4", "shape": "C1-C2-O3-C4 -90°; C2-O3-C4-F5 159°", "relative_energy_kj_per_mol": 2.6}
{"conformer": "5", "shape": "C1-C2-O3-C4 -164°; C2-O3-C4-F5 -59°", "relative_energy_kj_per_mol": 8.4}